# Calculated acidities (isolated molecules, 298.15 K, from a machine-learned potential, ±0.02 eV)

## C#CCC1COC(=O)C1

ion formed: atom; deprotonation enthalpy (eV)
C#CCC1[CH-]C(=O)OC1: C; 15.742
[C-]#CCC1COC(=O)C1: C; 15.981

## CN(C)C(=O)CO

CN(C)C(=O)C[O-]: O; 16.010
CN(C)C(=O)[CH-]O: C; 16.205

## CC(=O)CC(O)C(=O)O

CC(=O)CC(O)C(=O)[O-]: O; 14.291
CC(=O)C[C-](O)C(=O)O: C; 15.621

## 1-propanol (CCCO)

CCC[O-]: O; 16.364